**Bond dissociation enthalpies (computed, isolated molecules, 298.15 K, machine-learned potential, ±0.6 kcal/mol)**

O=[N+]([O-])c1cccc(CCC2CC2)c1

bond: radicals formed | bond dissociation enthalpy (kcal/mol)
C-C: O=[N+]([O-])c1c[c]ccc1 + [CH2]CC1CC1 | 104.5
C-C: [CH2]c1cccc([N+](=O)[O-])c1 + [CH2]C1CC1 | 75.6
C-C: [CH2]Cc1cccc([N+](=O)[O-])c1 + [CH]1CC1 | 99.3
C-H: O=[N+]([O-])c1[c]ccc(CCC2CC2)c1 + [H] | 115.7
C-H: O=[N+]([O-])c1c[c]cc(CCC2CC2)c1 + [H] | 113.3
C-H: O=[N+]([O-])c1cc[c]c(CCC2CC2)c1 + [H] | 113.1
C-H: O=[N+]([O-])c1cccc([CH]CC2CC2)c1 + [H] | 88.6
C-H: O=[N+]([O-])c1cccc(C[CH]C2CC2)c1 + [H] | 97.5
C-H: O=[N+]([O-])c1cccc(CC[C]2CC2)c1 + [H] | 106.3
C-H: O=[N+]([O-])c1cccc(CCC2[CH]C2)c1 + [H] | 108.9
C-H: O=[N+]([O-])c1[c]c(CCC2CC2)ccc1 + [H] | 115.3
C-N: O=[N+][O-] + [c]1cccc(CCC2CC2)c1 | 73.9

O=[N+]([O-])c1cccc(CCCO)c1

C-C: O=[N+]([O-])c1c[c]ccc1 + [CH2]CCO | 105.0
C-C: [CH2]c1cccc([N+](=O)[O-])c1 + [CH2]CO | 79.0
C-C: [CH2]Cc1cccc([N+](=O)[O-])c1 + [CH2]O | 87.8
C-O: [CH2]CCc1cccc([N+](=O)[O-])c1 + [OH] | 95.2
C-H: O=[N+]([O-])c1[c]ccc(CCCO)c1 + [H] | 115.7
C-H: O=[N+]([O-])c1c[c]cc(CCCO)c1 + [H] | 113.2
C-H: O=[N+]([O-])c1cc[c]c(CCCO)c1 + [H] | 113.0
C-H: O=[N+]([O-])c1cccc([CH]CCO)c1 + [H] | 89.3
C-H: O=[N+]([O-])c1cccc(C[CH]CO)c1 + [H] | 100.3
C-H: O=[N+]([O-])c1cccc(CC[CH]O)c1 + [H] | 95.0
O-H: [O]CCCc1cccc([N+](=O)[O-])c1 + [H] | 105.3
C-H: O=[N+]([O-])c1[c]c(CCCO)ccc1 + [H] | 115.2
C-N: O=[N+][O-] + OCCCc1c[c]ccc1 | 74.0

O=[N+]([O-])c1cccc(CCF)c1

C-C: O=[N+]([O-])c1c[c]ccc1 + [CH2]CF | 104.4
C-C: [CH2]c1cccc([N+](=O)[O-])c1 + [CH2]F | 80.1
C-F: [CH2]Cc1cccc([N+](=O)[O-])c1 + [F] | 113.1
C-H: O=[N+]([O-])c1[c]ccc(CCF)c1 + [H] | 115.8
C-H: O=[N+]([O-])c1c[c]cc(CCF)c1 + [H] | 113.5
C-H: O=[N+]([O-])c1cc[c]c(CCF)c1 + [H] | 113.5
C-H: O=[N+]([O-])c1cccc([CH]CF)c1 + [H] | 90.3
C-H: O=[N+]([O-])c1cccc(C[CH]F)c1 + [H] | 100.0
C-H: O=[N+]([O-])c1[c]c(CCF)ccc1 + [H] | 115.2
C-N: O=[N+][O-] + FCCc1c[c]ccc1 | 73.5

O=[N+]([O-])c1cccc(CCc2ccccc2)c1

C-C: O=[N+]([O-])c1c[c]ccc1 + [CH2]Cc1ccccc1 | 105.6
C-C: [CH2]c1cccc([N+](=O)[O-])c1 + [CH2]c1ccccc1 | 67.1
C-C: [CH2]Cc1cccc([N+](=O)[O-])c1 + [c]1ccccc1 | 104.3
C-H: O=[N+]([O-])c1[c]ccc(CCc2ccccc2)c1 + [H] | 115.7
C-H: O=[N+]([O-])c1c[c]cc(CCc2ccccc2)c1 + [H] | 113.3
C-H: O=[N+]([O-])c1cc[c]c(CCc2ccccc2)c1 + [H] | 113.1
C-H: O=[N+]([O-])c1cccc([CH]Cc2ccccc2)c1 + [H] | 89.6
C-H: O=[N+]([O-])c1cccc(C[CH]c2ccccc2)c1 + [H] | 89.8
C-H: O=[N+]([O-])c1cccc(CCc2[c]cccc2)c1 + [H] | 112.4
C-H: O=[N+]([O-])c1cccc(CCc2c[c]ccc2)c1 + [H] | 112.7
C-H: O=[N+]([O-])c1cccc(CCc2cc[c]cc2)c1 + [H] | 113.0
C-H: O=[N+]([O-])c1[c]c(CCc2ccccc2)ccc1 + [H] | 115.2
C-N: O=[N+][O-] + [c]1cccc(CCc2ccccc2)c1 | 74.1

OCCCc1cccc(-c2ccccc2)c1

C-O: [OH] + [CH2]CCc1cccc(-c2ccccc2)c1 | 94.9
C-C: [CH2]O + [CH2]Cc1cccc(-c2ccccc2)c1 | 87.7
C-C: [CH2]CO + [CH2]c1cccc(-c2ccccc2)c1 | 78.5
C-C: [CH2]CCO + [c]1cccc(-c2ccccc2)c1 | 103.8
C-C: OCCCc1c[c]ccc1 + [c]1ccccc1 | 118.0
O-H: [O]CCCc1cccc(-c2ccccc2)c1 + [H] | 104.8
C-H: O[CH]CCc1cccc(-c2ccccc2)c1 + [H] | 94.7
C-H: OC[CH]Cc1cccc(-c2ccccc2)c1 + [H] | 99.9
C-H: OCC[CH]c1cccc(-c2ccccc2)c1 + [H] | 87.4
C-H: OCCCc1[c]ccc(-c2ccccc2)c1 + [H] | 112.7
C-H: OCCCc1c[c]cc(-c2ccccc2)c1 + [H] | 112.4
C-H: OCCCc1cc[c]c(-c2ccccc2)c1 + [H] | 112.7
C-H: OCCCc1cccc(-c2[c]cccc2)c1 + [H] | 112.4
C-H: OCCCc1cccc(-c2c[c]ccc2)c1 + [H] | 112.5
C-H: OCCCc1cccc(-c2cc[c]cc2)c1 + [H] | 112.9
C-H: OCCCc1[c]c(-c2ccccc2)ccc1 + [H] | 112.4

OCCc1cccc(Cl)c1

C-O: [OH] + [CH2]Cc1cccc(Cl)c1 | 95.5
C-C: [CH2]O + [CH2]c1cccc(Cl)c1 | 75.6
C-C: [CH2]CO + Clc1c[c]ccc1 | 104.2
C-Cl: OCCc1c[c]ccc1 + [Cl] | 96.8
O-H: [O]CCc1cccc(Cl)c1 + [H] | 105.8
C-H: O[CH]Cc1cccc(Cl)c1 + [H] | 95.5
C-H: OC[CH]c1cccc(Cl)c1 + [H] | 90.0
C-H: OCCc1[c]ccc(Cl)c1 + [H] | 113.4
C-H: OCCc1c[c]cc(Cl)c1 + [H] | 112.9
C-H: OCCc1cc[c]c(Cl)c1 + [H] | 114.8
C-H: OCCc1[c]c(Cl)ccc1 + [H] | 114.3

OCc1cccc(CCBr)c1

C-O: [OH] + [CH2]c1cccc(CCBr)c1 | 81.3
C-C: [CH2]O + BrCCc1c[c]ccc1 | 99.1
C-C: OCc1c[c]ccc1 + [CH2]CBr | 100.7
C-C: [CH2]c1cccc(CO)c1 + [CH2]Br | 78.0
C-Br: [CH2]Cc1cccc(CO)c1 + [Br] | 71.7
O-H: [O]Cc1cccc(CCBr)c1 + [H] | 105.1
C-H: O[CH]c1cccc(CCBr)c1 + [H] | 83.0
C-H: OCc1[c]ccc(CCBr)c1 + [H] | 112.9
C-H: OCc1c[c]cc(CCBr)c1 + [H] | 112.6
C-H: OCc1cc[c]c(CCBr)c1 + [H] | 112.9
C-H: OCc1cccc([CH]CBr)c1 + [H] | 86.6
C-H: OCc1cccc(C[CH]Br)c1 + [H] | 99.1
C-H: OCc1[c]c(CCBr)ccc1 + [H] | 113.2

OCc1cccc(CCC(F)(F)F)c1

C-O: [OH] + [CH2]c1cccc(CCC(F)(F)F)c1 | 80.7
C-C: [CH2]O + FC(F)(F)CCc1c[c]ccc1 | 98.6
C-C: OCc1c[c]ccc1 + [CH2]CC(F)(F)F | 102.8
C-C: [CH2]c1cccc(CO)c1 + [CH2]C(F)(F)F | 80.5
C-C: [CH2]Cc1cccc(CO)c1 + F[C](F)F | 101.4
C-F: OCc1cccc(CC[C](F)F)c1 + [F] | 127.5
O-H: [O]Cc1cccc(CCC(F)(F)F)c1 + [H] | 104.5
C-H: O[CH]c1cccc(CCC(F)(F)F)c1 + [H] | 82.4
C-H: OCc1[c]ccc(CCC(F)(F)F)c1 + [H] | 112.5
C-H: OCc1c[c]cc(CCC(F)(F)F)c1 + [H] | 112.7
C-H: OCc1cc[c]c(CCC(F)(F)F)c1 + [H] | 113.0
C-H: OCc1cccc([CH]CC(F)(F)F)c1 + [H] | 88.5
C-H: OCc1cccc(C[CH]C(F)(F)F)c1 + [H] | 102.1
C-H: OCc1[c]c(CCC(F)(F)F)ccc1 + [H] | 112.3